Tautomers, computed (isolated molecules, 298.15 K, ±0.5 kcal/mol)

tautomer A,tautomer B,ΔH (A to B) (kcal/mol),ΔG (A to B) (kcal/mol)
CCCC(N)CC(=O)O,CCCC(N)C=C(O)O,20.4,20.4
CCCC(N)CC(N)=O,CCCC(N)CC(=N)O,11.6,11.6
CCCC(N)CC(N)=O,CCCC(N)C=C(N)O,20.5,20.6
CCCC(N)CNC(C)=O,CCCC(N)CN=C(C)O,11.5,12.4
CCCC(N)CNC(C)=O,C=C(O)NCC(N)CCC,26.5,26.9
CN(C)CC(N)CC(N)=O,CN(C)CC(N)C=C(N)O,17.8,17.5
CN(C)CC(N)CC(N)=O,CN(C)CC(N)CC(=N)O,12.2,11.5